Distorted molecules, computed positions (Å), relaxed positions (Å), forces (kcal/mol/Å, ±0.2) and work on the way back, half of force times distance (kcal/mol). Atoms in the order of the SMILES, hydrogens last

C=C[C@@H](CCO)S/C=C\Cc1ccccc1

atom x y z x0 y0 z0 Fx Fy Fz work
C1 0.881 -2.893 -3.201 0.881 -2.893 -3.201 0.3 0.4 0.3 0.0
C2 1.929 -2.354 -2.575 1.929 -2.354 -2.575 -0.7 -0.4 -0.2 0.0
C3 1.994 -0.967 -2.016 1.994 -0.967 -2.016 -0.6 0.3 -0.4 0.0
C4 0.842 -0.056 -2.422 0.842 -0.056 -2.422 0.2 0.2 0.6 0.0
C5 1.065 1.387 -2.030 1.065 1.387 -2.030 -0.3 0.0 1.2 0.0
O6 2.225 1.845 -2.715 2.225 1.845 -2.715 1.2 0.2 -0.9 0.0
S7 2.195 -1.057 -0.194 2.195 -1.057 -0.194 -0.3 -0.3 0.0 0.0
C8 0.672 -1.815 0.232 0.672 -1.815 0.232 0.5 0.5 0.3 0.0
C9 -0.056 -1.501 1.309 -0.056 -1.501 1.309 -0.7 0.3 -0.8 0.0
C10 0.237 -0.406 2.288 0.237 -0.406 2.288 -1.1 5.3 -11.4 0.0
C11 -0.928 0.545 2.417 -0.928 0.545 2.417 23.7 -65.0 143.2 0.0
C12 -1.595 0.719 3.627 -1.595 0.719 3.627 4.8 -14.7 33.7 0.0
C13 -2.672 1.595 3.727 -2.672 1.595 3.727 -2.2 0.6 4.5 0.0
C14 -3.095 2.310 2.615 -3.095 2.310 2.615 -29.6 21.6 10.4 0.0
C15 -2.437 2.141 1.398 -2.437 2.141 1.398 -134.9 101.3 41.8 0.0
C16 -1.518 1.304 1.586 -1.365 1.263 1.302 173.0 -53.6 -295.1 56.2
H17 -0.030 -2.338 -3.377 -0.030 -2.338 -3.377 0.1 -0.1 -0.1 0.0
H18 0.918 -3.911 -3.561 0.918 -3.911 -3.561 0.0 0.1 0.1 0.0
H19 2.816 -2.955 -2.413 2.816 -2.955 -2.413 0.4 -0.3 0.0 0.0
H20 2.932 -0.504 -2.326 2.932 -0.504 -2.326 0.3 0.0 0.0 0.0
H21 0.725 -0.106 -3.506 0.725 -0.106 -3.506 0.3 -0.1 -0.4 0.0
H22 -0.089 -0.407 -1.972 -0.089 -0.407 -1.972 -0.1 0.4 0.2 0.0
H23 0.192 1.981 -2.315 0.192 1.981 -2.315 -0.1 -0.2 0.3 0.0
H24 1.203 1.465 -0.949 1.203 1.465 -0.949 -0.9 -0.1 -0.4 0.0
H25 2.445 2.719 -2.389 2.445 2.719 -2.389 -0.2 -0.3 0.0 0.0
H26 0.358 -2.619 -0.423 0.358 -2.619 -0.423 -0.1 0.0 0.0 0.0
H27 -0.955 -2.080 1.490 -0.955 -2.080 1.490 -0.1 -0.3 0.0 0.0
H28 1.128 0.138 1.967 1.128 0.138 1.967 -0.9 0.6 -0.7 0.0
H29 0.460 -0.834 3.268 0.460 -0.834 3.268 -2.7 2.1 -0.2 0.0
H30 -1.267 0.166 4.497 -1.267 0.166 4.497 -2.1 0.2 5.0 0.0
H31 -3.178 1.718 4.675 -3.178 1.718 4.675 0.5 -0.1 -0.9 0.0
H32 -3.930 2.992 2.691 -3.930 2.992 2.691 -2.3 0.5 4.1 0.0
H33 -2.760 2.695 0.528 -2.760 2.695 0.528 10.2 -8.1 -2.2 0.0
H34 -0.859 1.128 0.355 -0.859 1.128 0.355 -35.9 9.0 68.0 0.0

Sum of the work: 56.2 kcal/mol. Energy above the relaxed shape: 65.5 kcal/mol

Cc1ccc(BCCc2ccccc2)cc1

atom x y z x0 y0 z0 Fx Fy Fz work
C1 -3.515 -2.625 0.847 -3.532 -2.636 0.858 -35.3 -12.7 7.3 0.4
C2 -2.302 -1.798 1.116 -2.315 -1.802 1.133 -26.5 19.7 31.9 0.4
C3 -2.338 -0.768 2.134 -2.336 -0.802 2.106 12.7 -64.3 -65.2 2.0
C4 -1.225 -0.050 2.312 -1.220 -0.007 2.325 15.6 58.0 38.9 1.5
C5 -0.028 -0.174 1.613 -0.035 -0.186 1.594 9.2 -12.8 -29.9 0.3
B6 1.163 0.802 1.819 1.171 0.743 1.837 8.5 -49.8 -12.0 1.4
C7 2.589 0.556 1.151 2.568 0.614 1.130 -46.1 83.2 -13.6 3.0
C8 2.706 1.683 0.004 2.704 1.677 0.012 6.9 -4.2 8.3 0.0
C9 1.716 1.419 -1.106 1.730 1.421 -1.106 28.6 -14.0 7.5 0.2
C10 0.475 2.007 -1.111 0.473 2.023 -1.116 -18.1 8.3 -4.6 0.1
C11 -0.481 1.727 -2.112 -0.457 1.718 -2.104 36.3 -17.5 14.8 0.6
C12 -0.177 0.791 -3.087 -0.139 0.806 -3.103 40.7 1.4 8.8 0.7
C13 1.119 0.195 -3.077 1.116 0.205 -3.109 -11.5 -6.4 -14.6 0.2
C14 2.064 0.475 -2.089 2.041 0.511 -2.118 -46.1 17.4 -14.7 1.1
C15 -0.021 -1.171 0.624 -0.026 -1.203 0.626 -7.7 -22.7 -6.7 0.4
C16 -1.169 -2.006 0.388 -1.142 -1.991 0.396 45.3 46.7 18.6 1.0
H17 -4.210 -2.681 1.748 -4.200 -2.653 1.717 19.6 5.0 -26.0 0.6
H18 -3.242 -3.669 0.611 -3.259 -3.660 0.611 -2.1 11.1 0.1 0.1
H19 -4.113 -2.231 -0.021 -4.088 -2.230 0.011 12.7 -7.0 19.0 0.5
H20 -3.211 -0.631 2.672 -3.236 -0.647 2.688 -33.8 7.9 23.4 0.5
H21 -1.270 0.759 3.049 -1.258 0.772 3.076 1.7 -5.2 -1.8 0.0
H22 0.982 1.646 2.578 1.011 1.665 2.587 0.4 26.4 13.5 0.3
H23 2.739 -0.336 0.664 2.741 -0.371 0.689 7.6 -51.0 -17.7 0.7
H24 3.340 0.786 1.849 3.361 0.789 1.861 26.7 0.5 21.1 0.4
H25 2.548 2.695 0.420 2.532 2.673 0.428 0.8 -10.8 -1.1 0.1
H26 3.734 1.661 -0.411 3.722 1.663 -0.378 -11.5 -0.1 5.7 0.2
H27 0.249 2.714 -0.309 0.216 2.731 -0.337 -2.0 -3.1 -7.1 0.1
H28 -1.415 2.194 -2.060 -1.428 2.193 -2.093 -28.6 14.3 -2.0 0.2
H29 -0.826 0.588 -3.906 -0.859 0.570 -3.874 -11.6 -4.1 -6.8 0.1
H30 1.379 -0.492 -3.905 1.375 -0.499 -3.888 -4.1 9.5 15.1 0.1
H31 3.012 0.013 -2.147 3.016 0.041 -2.125 20.5 -6.9 4.6 0.0
H32 0.886 -1.355 0.030 0.864 -1.365 0.031 -11.6 3.7 5.4 0.1
H33 -1.146 -2.741 -0.359 -1.113 -2.764 -0.362 2.4 -20.4 -20.0 0.3

Sum of the work: 17.7 kcal/mol. Energy above the relaxed shape: 17.6 kcal/mol

C=CCC[C@@H](C#N)C(F)(F)F

atom x y z x0 y0 z0 Fx Fy Fz work
C1 -0.563 0.464 -2.633 -0.563 0.464 -2.633 0.2 0.3 0.5 0.0
C2 -1.248 0.570 -1.495 -1.248 0.570 -1.495 0.6 0.6 0.0 0.0
C3 -0.770 1.328 -0.295 -0.770 1.328 -0.295 -1.9 0.8 1.0 0.0
C4 -0.508 0.411 0.902 -0.508 0.411 0.902 0.6 -12.1 -15.0 0.0
C5 0.563 -0.669 0.536 0.586 -0.621 0.604 39.3 74.7 103.4 5.8
C6 1.855 0.035 0.276 1.855 0.035 0.276 -15.1 -13.3 -8.6 0.0
N7 2.826 0.594 -0.003 2.826 0.594 -0.003 0.9 1.8 2.4 0.0
C8 0.783 -1.586 1.760 0.783 -1.586 1.760 -4.5 -3.9 -16.2 0.0
F9 -0.351 -2.249 2.001 -0.351 -2.249 2.001 -1.2 -1.6 3.0 0.0
F10 1.129 -0.956 2.883 1.129 -0.956 2.883 -1.9 2.4 -9.4 0.0
F11 1.728 -2.486 1.490 1.728 -2.486 1.490 1.9 -1.8 2.5 0.0
H12 -0.945 -0.103 -3.469 -0.945 -0.103 -3.469 -0.1 -0.2 -0.4 0.0
H13 0.396 0.952 -2.756 0.396 0.952 -2.756 -0.3 -0.1 0.0 0.0
H14 -2.204 0.066 -1.402 -2.204 0.066 -1.402 -0.6 -0.2 0.0 0.0
H15 -1.521 2.060 0.004 -1.521 2.060 0.004 -0.2 0.6 -0.3 0.0
H16 0.137 1.879 -0.544 0.137 1.879 -0.544 0.4 0.0 0.1 0.0
H17 -0.212 1.002 1.767 -0.212 1.002 1.767 5.2 -4.2 -0.8 0.0
H18 -1.416 -0.131 1.164 -1.416 -0.131 1.164 -1.8 0.8 0.3 0.0
H19 0.296 -1.228 -0.257 0.296 -1.228 -0.257 -21.3 -44.7 -62.3 0.0

Sum of the work: 5.8 kcal/mol. Energy above the relaxed shape: 5.4 kcal/mol

F/C=C/C=C/C=C\c1ccc(F)cc1

atom x y z x0 y0 z0 Fx Fy Fz work
F1 -1.711 -4.294 3.617 -1.711 -4.300 3.681 3.5 -7.7 18.1 0.6
C2 -2.022 -3.776 2.439 -1.995 -3.781 2.479 16.6 10.7 6.1 0.3
C3 -1.308 -2.770 1.943 -1.273 -2.788 1.963 19.7 -2.0 27.6 0.6
C4 -1.574 -2.204 0.682 -1.573 -2.217 0.669 -36.8 -10.8 -36.8 0.3
C5 -0.861 -1.211 0.132 -0.870 -1.205 0.122 -18.4 -11.2 -5.0 0.1
C6 -1.161 -0.683 -1.148 -1.168 -0.668 -1.188 -1.4 22.7 -52.3 1.2
C7 -0.548 0.380 -1.781 -0.572 0.383 -1.785 -16.4 -19.1 24.9 0.1
C8 0.436 1.307 -1.220 0.447 1.272 -1.209 10.9 -10.2 12.7 0.3
C9 0.369 1.712 0.111 0.391 1.722 0.114 39.1 21.1 -17.0 0.5
C10 1.374 2.552 0.643 1.367 2.566 0.629 -18.4 -2.3 11.6 0.0
C11 2.392 2.938 -0.190 2.401 2.964 -0.199 32.2 24.1 13.2 0.4
F12 3.379 3.800 0.281 3.348 3.779 0.292 -27.0 -22.7 -8.7 0.6
C13 2.498 2.530 -1.507 2.483 2.564 -1.520 23.8 23.0 -3.0 0.2
C14 1.527 1.729 -2.007 1.496 1.723 -2.018 -37.2 -19.4 -9.5 0.7
H15 -2.850 -4.263 2.011 -2.847 -4.251 2.011 -19.6 -8.0 -15.4 -0.1
H16 -0.460 -2.381 2.541 -0.439 -2.397 2.532 -14.3 -7.1 -9.2 -0.1
H17 -2.444 -2.633 0.096 -2.414 -2.632 0.124 24.1 13.0 16.9 0.6
H18 -0.044 -0.836 0.661 -0.029 -0.795 0.667 27.7 14.7 17.7 0.6
H19 -1.930 -1.225 -1.751 -1.923 -1.201 -1.756 15.3 11.2 14.5 0.2
H20 -0.851 0.622 -2.773 -0.848 0.597 -2.811 -5.6 -2.7 -16.0 0.3
H21 -0.454 1.426 0.685 -0.442 1.433 0.740 -24.4 -7.5 21.4 0.4
H22 1.311 2.931 1.673 1.328 2.925 1.647 3.0 -5.6 -14.1 0.2
H23 3.304 2.919 -2.132 3.300 2.907 -2.137 -5.1 -5.3 7.4 0.0
H24 1.501 1.406 -3.034 1.544 1.400 -3.049 8.5 1.1 -5.0 0.2

Sum of the work: 8.4 kcal/mol. Energy above the relaxed shape: 8.4 kcal/mol